**Geometry, computed (gas phase, Å, at the energy minimum)**

C[S@@](=O)/C=C\C=N\CN, C5H10N2OS:

Rotational constants (GHz): 3.393, 0.544, 0.513

19
C[S@@](=O)/C=C\C=N\CN C5H10N2OS
C 0.45 -3.35 -1.29
S 1.54 -1.93 -1.13
O 0.98 -0.87 -2.01
C 1.14 -1.60 0.56
C 0.64 -0.48 1.09
C 0.23 0.74 0.38
N -0.24 1.71 1.06
C -0.63 2.90 0.31
N -1.98 3.32 0.59
H -0.57 -3.02 -1.12
H 0.57 -3.72 -2.31
H 0.74 -4.12 -0.58
H 1.43 -2.42 1.21
H 0.51 -0.43 2.16
H 0.35 0.77 -0.70
H 0.05 3.70 0.61
H -0.52 2.74 -0.76
H -2.09 3.47 1.59
H -2.63 2.59 0.33

COC(=O)c1cc(Br)nc(S(C)(=O)=O)n1, C7H7BrN2O4S:

Rotational constants (GHz): 0.387, 0.322, 0.182

22
COC(=O)c1cc(Br)nc(S(C)(=O)=O)n1 C7H7BrN2O4S
C 1.43 1.33 3.22
O 0.88 0.81 2.00
C 1.25 1.46 0.91
O 1.98 2.42 0.89
C 0.64 0.89 -0.34
C 0.95 1.49 -1.55
C 0.36 0.91 -2.68
Br 0.71 1.64 -4.37
N -0.43 -0.13 -2.62
C -0.65 -0.61 -1.39
S -1.75 -2.04 -1.35
C -1.82 -2.43 0.36
O -1.08 -3.10 -2.04
O -3.03 -1.59 -1.78
N -0.17 -0.17 -0.25
H 1.05 0.70 4.01
H 2.52 1.29 3.18
H 1.12 2.36 3.36
H 1.61 2.34 -1.60
H -0.83 -2.68 0.72
H -2.48 -3.30 0.40
H -2.25 -1.60 0.91